## Electron affinities of radicals, calculated (gas phase, 298.15 K, machine-learned potential, ±0.5 kcal/mol)

radical	anion	electron affinity (kcal/mol)
[O]N1CCC([N+](=O)[O-])CC1	O=[N+]([O-])C1CCN([O-])CC1	25.3